Computed forces (±0.014 nN), one bond to hydrogen stretched or pressed. Atoms in the order of the SMILES, hydrogens last

| molecule | bond | relaxed length (pm) | length (pm) | force on H, away from its neighbour (nN) | energy above the relaxed shape (zJ) |
| --- | --- | --- | --- | --- | --- |
| Fc1ccc(/C=C\[C@H]2C[C@H]2c2ccncc2)cc1 | C12–H27 | 108.0 | 118.8 | -4.478 | 27 |